# Computed proton affinities (isolated molecules, 298.15 K, from a machine-learned potential, ±0.5 kcal/mol)

## C1CC2CSC2CCN1

{"ion_formed": "C1CC2CSC2CC[NH2+]1", "atom": "N", "proton_affinity_kcal_per_mol": 227.3}
{"ion_formed": "C1CC2C[SH+]C2CCN1", "atom": "S", "proton_affinity_kcal_per_mol": 206.8}

## 2-(2-hydroxyethyl)thiophene (OCCc1cccs1)

{"ion_formed": "[OH2+]CCc1cccs1", "atom": "O", "proton_affinity_kcal_per_mol": 193.2}